## Electron affinities of radicals, calculated (isolated molecules, 298.15 K, from a machine-learned potential, ±3 kJ/mol)

radical                         anion                            electron affinity (kJ/mol)
CC(C[O])CC(F)(F)F               CC(C[O-])CC(F)(F)F               222.4
O=C1NC(=O)C(CF)[C]1c1ccc(F)cc1  O=C1NC(=O)C(CF)[C-]1c1ccc(F)cc1  246.6
O=C1NC(=O)C(c2ccc(F)cc2)[C]1CF  O=C1NC(=O)C(c2ccc(F)cc2)[C-]1CF  271.7
O=C1[N]C(=O)C(c2ccc(F)cc2)C1CF  O=C1[N-]C(=O)C(c2ccc(F)cc2)C1CF  432.7